**Calculated bond dissociation enthalpy by substituent (isolated molecules, 298.15 K, ±0.5 kcal/mol)**

substituent      molecule            product                    bond dissociation enthalpy (kcal/mol)
dimethylamino    CN(C)C1CCCCC1       CN(C)C1[CH]CCCC1 + [H]     98.7
methylthio       CSC1CCCCC1          CSC1[CH]CCCC1 + [H]        98.9
phenyl           c1ccc(C2CCCCC2)cc1  [CH]1CCCCC1c1ccccc1 + [H]  98.9
hydroxy          OC1CCCCC1           OC1[CH]CCCC1 + [H]         99.7
trifluoromethyl  FC(F)(F)C1CCCCC1    FC(F)(F)C1[CH]CCCC1 + [H]  100.0

substituent      molecule         product                 bond dissociation enthalpy (kcal/mol)
trifluoromethyl  OC(CS)CC(F)(F)F  [OH] + FC(F)(F)C[CH]CS  95.0
methylthio       CSCC(O)CS        CSC[CH]CS + [OH]        95.5
methyl           CCC(O)CS         CC[CH]CS + [OH]         96.3
carboxy          O=C(O)CC(O)CS    O=C(O)C[CH]CS + [OH]    96.6
cyano            N#CCC(O)CS       N#CC[CH]CS + [OH]       96.8